**Bond lengths and angles (computed, gas phase, atoms numbered as in the SMILES, hydrogens last)**

C/N=C(\CC(F)(F)F)C(F)F:

{"bond": "C1-N2", "length_angstrom": 1.448}
{"bond": "N2=C3", "length_angstrom": 1.268}
{"bond": "C3-C4", "length_angstrom": 1.514}
{"bond": "C4-C5", "length_angstrom": 1.511}
{"bond": "C5-F6", "length_angstrom": 1.340}
{"bond": "C5-F7", "length_angstrom": 1.331}
{"bond": "C5-F8", "length_angstrom": 1.338}
{"bond": "C3-C9", "length_angstrom": 1.507}
{"bond": "C9-F10", "length_angstrom": 1.355}
{"bond": "C9-F11", "length_angstrom": 1.363}

{"angle": "C1-N2-C3", "value_degrees": 121.6}
{"angle": "N2-C3-C4", "value_degrees": 128.8}
{"angle": "N2-C3-C9", "value_degrees": 115.0}
{"angle": "C4-C3-C9", "value_degrees": 116.0}
{"angle": "C3-C4-C5", "value_degrees": 114.1}
{"angle": "C4-C5-F6", "value_degrees": 112.0}
{"angle": "C4-C5-F7", "value_degrees": 112.5}
{"angle": "C4-C5-F8", "value_degrees": 110.1}
{"angle": "F6-C5-F7", "value_degrees": 107.2}
{"angle": "F6-C5-F8", "value_degrees": 107.1}
{"angle": "F7-C5-F8", "value_degrees": 107.6}
{"angle": "C3-C9-F10", "value_degrees": 110.9}
{"angle": "C3-C9-F11", "value_degrees": 108.8}
{"angle": "F10-C9-F11", "value_degrees": 106.5}

C/N=C(/CC(F)(F)F)c1ccc(C)cc1:

{"bond": "C1-N2", "length_angstrom": 1.452}
{"bond": "N2=C3", "length_angstrom": 1.274}
{"bond": "C3-C4", "length_angstrom": 1.511}
{"bond": "C4-C5", "length_angstrom": 1.508}
{"bond": "C5-F6", "length_angstrom": 1.337}
{"bond": "C5-F7", "length_angstrom": 1.340}
{"bond": "C5-F8", "length_angstrom": 1.338}
{"bond": "C3-C9", "length_angstrom": 1.491}
{"bond": "C9:C10", "length_angstrom": 1.394}
{"bond": "C10:C11", "length_angstrom": 1.389}
{"bond": "C11:C12", "length_angstrom": 1.395}
{"bond": "C12-C13", "length_angstrom": 1.502}
{"bond": "C12:C14", "length_angstrom": 1.394}
{"bond": "C14:C15", "length_angstrom": 1.389}
{"bond": "C15:C9", "length_angstrom": 1.394}

{"angle": "C1-N2-C3", "value_degrees": 120.3}
{"angle": "N2-C3-C4", "value_degrees": 116.3}
{"angle": "N2-C3-C9", "value_degrees": 126.5}
{"angle": "C4-C3-C9", "value_degrees": 117.3}
{"angle": "C3-C4-C5", "value_degrees": 113.5}
{"angle": "C4-C5-F6", "value_degrees": 111.9}
{"angle": "C4-C5-F7", "value_degrees": 110.6}
{"angle": "C4-C5-F8", "value_degrees": 112.7}
{"angle": "F6-C5-F7", "value_degrees": 107.3}
{"angle": "F6-C5-F8", "value_degrees": 107.1}
{"angle": "F7-C5-F8", "value_degrees": 107.0}
{"angle": "C3-C9-C10", "value_degrees": 120.7}
{"angle": "C3-C9-C15", "value_degrees": 120.6}
{"angle": "C10-C9-C15", "value_degrees": 118.8}

C/N=C(/CC(F)(F)F)c1ccc(Cl)cc1:

{"bond": "C1-N2", "length_angstrom": 1.451}
{"bond": "N2=C3", "length_angstrom": 1.273}
{"bond": "C3-C4", "length_angstrom": 1.511}
{"bond": "C4-C5", "length_angstrom": 1.509}
{"bond": "C5-F6", "length_angstrom": 1.337}
{"bond": "C5-F7", "length_angstrom": 1.338}
{"bond": "C5-F8", "length_angstrom": 1.339}
{"bond": "C3-C9", "length_angstrom": 1.492}
{"bond": "C9:C10", "length_angstrom": 1.394}
{"bond": "C10:C11", "length_angstrom": 1.389}
{"bond": "C11:C12", "length_angstrom": 1.388}
{"bond": "C12-Cl13", "length_angstrom": 1.729}
{"bond": "C12:C14", "length_angstrom": 1.389}
{"bond": "C14:C15", "length_angstrom": 1.389}
{"bond": "C15:C9", "length_angstrom": 1.394}

{"angle": "C1-N2-C3", "value_degrees": 120.5}
{"angle": "N2-C3-C4", "value_degrees": 116.5}
{"angle": "N2-C3-C9", "value_degrees": 126.3}
{"angle": "C4-C3-C9", "value_degrees": 117.1}
{"angle": "C3-C4-C5", "value_degrees": 113.3}
{"angle": "C4-C5-F6", "value_degrees": 111.8}
{"angle": "C4-C5-F7", "value_degrees": 110.6}
{"angle": "C4-C5-F8", "value_degrees": 112.5}
{"angle": "F6-C5-F7", "value_degrees": 107.4}
{"angle": "F6-C5-F8", "value_degrees": 107.1}
{"angle": "F7-C5-F8", "value_degrees": 107.1}
{"angle": "C3-C9-C10", "value_degrees": 120.4}
{"angle": "C3-C9-C15", "value_degrees": 120.5}
{"angle": "C10-C9-C15", "value_degrees": 119.1}